Dissociation curves (computed, gas phase, molecules kept rigid in the shapes that they have in contact, zero with the same shapes far apart, machine-learned potential, ±0.4 kJ/mol)

**CP(C)[C@@H]1C=N1 and COC=O (methyl formate), N···C**

| distance (Å) | energy (kJ/mol) |
| --- | --- |
| 2.84 | -8.5 |
| 3.04 | -16.6 |
| 3.24 | -18.4 |
| 3.44 | -17.4 |
| 3.64 | -15.4 |
| 3.94 | -12.0 |
| 4.24 | -9.2 |
| 4.74 | -5.7 |
| 5.24 | -3.6 |
| 6.24 | -1.5 |
| 7.24 | -0.7 |
| 9.24 | -0.2 |

**C=C[C@@H](Cl)C=O and C (methane), Cl···C**

| distance (Å) | energy (kJ/mol) |
| --- | --- |
| 3.55 | -3.1 |
| 3.75 | -5.5 |
| 3.95 | -6.1 |
| 4.15 | -5.8 |
| 4.35 | -5.1 |
| 4.65 | -3.9 |
| 4.95 | -2.8 |
| 5.45 | -1.6 |
| 5.95 | -0.9 |
| 6.95 | -0.3 |
| 7.95 | -0.1 |
| 9.95 | 0.0 |